## Effects of one substituent (calculated, isolated molecules, 298.15 K, ±0.02 eV)

### Bond dissociation enthalpy

| substituent | molecule | product | bond dissociation enthalpy (eV) |
| --- | --- | --- | --- |
| methyl | CCC(C)C(C)C | CC[C](C)C(C)C + [H] | 4.189 |
| cyclopropyl | CC(C)C(C)CC1CC1 | C[C](CC1CC1)C(C)C + [H] | 4.194 |
| hydroxy | CC(C)C(C)CO | C[C](CO)C(C)C + [H] | 4.199 |
| methylsulfonyl | CC(C)C(C)CS(C)(=O)=O | C[C](CS(C)(=O)=O)C(C)C + [H] | 4.074 |
| cyano | CC(C)C(C)CC#N | C[C](CC#N)C(C)C + [H] | 4.242 |

### Hydrogenation of the C=O bond with [H][H]

| substituent | molecule | product | reaction enthalpy (eV) |
| --- | --- | --- | --- |
| 4-fluorophenyl | CS(=O)(=O)C(=O)C(=O)c1ccc(F)cc1 | CS(=O)(=O)C(=O)C(O)c1ccc(F)cc1 | -0.900 |
| 2-thienyl | CS(=O)(=O)C(=O)C(=O)c1cccs1 | CS(=O)(=O)C(=O)C(O)c1cccs1 | -0.795 |
| carboxy | CS(=O)(=O)C(=O)C(=O)C(=O)O | CS(=O)(=O)C(=O)C(O)C(=O)O | -1.325 |
| 4-methoxyphenyl | COc1ccc(C(=O)C(=O)S(C)(=O)=O)cc1 | COc1ccc(C(O)C(=O)S(C)(=O)=O)cc1 | -0.836 |
| methoxymethyl | COCC(=O)C(=O)S(C)(=O)=O | COCC(O)C(=O)S(C)(=O)=O | -1.113 |

### Proton affinity

| substituent | molecule | product | proton affinity (eV) |
| --- | --- | --- | --- |
| difluoromethyl | COCCOCOCC(F)F | COCC[OH+]COCC(F)F | 8.900 |
| carboxy | COCCOCOCC(=O)O | COCC[OH+]COCC(=O)O | 9.218 |
| chloro | COCCOCOCCl | COCC[OH+]COCCl | 8.638 |
| methoxy | COCCOCOCOC | COCC[OH+]COCOC | 9.058 |
| H | COCCOCOC | COCC[OH+]COC | 8.824 |